# Computed reaction enthalpies from bond strengths (gas phase, 298.15 K, bond dissociation enthalpies in kcal/mol, from a machine-learned potential, ±0.5 kcal/mol)

NCc1ccc(F)s1 + hydrogen bromide, Br -> Fc1ccc(Br)s1 + methylamine, CN; broken C-C in NCc1ccc(F)s1 101.1, Br-H in hydrogen bromide, Br 87.2; formed C-Br in Fc1ccc(Br)s1 83.3, C-H in methylamine, CN 92.7; ΔH 188.3 - 176.0 = 12.3 kcal/mol